Computed bond lengths and angles (isolated molecules, atoms numbered as in the SMILES, hydrogens last):

C=C[C@@H]1C[C@@H](CN([C@@H]2CNSC2)[Si](C)(C)C)c2ccccc21

bond,length (Å)
C1=C2,1.332
C2-C3,1.494
C3-C4,1.545
C4-C5,1.540
C5-C6,1.544
C6-N7,1.448
N7-C8,1.460
C8-C9,1.545
C9-N10,1.462
N10-S11,1.715
S11-C12,1.827
N7-Si13,1.734
Si13-C14,1.863
Si13-C15,1.869
Si13-C16,1.873
C5-C17,1.509
C17:C18,1.389
C18:C19,1.394
C19:C20,1.392
C20:C21,1.394
C21:C22,1.387
C22-C3,1.514
C12-C8,1.554
C22:C17,1.396

angle,value (degrees)
C1-C2-C3,124.5
C2-C3-C4,113.7
C2-C3-C22,113.8
C4-C3-C22,101.7
C3-C4-C5,105.6
C4-C5-C6,109.7
C4-C5-C17,101.9
C6-C5-C17,110.7
C5-C6-N7,116.5
C6-N7-C8,118.6
C6-N7-Si13,123.3
C8-N7-Si13,117.3
N7-C8-C9,114.6
N7-C8-C12,114.3

C=C[C@@H]1C[C@@H](CN([C@H]2CNSC2)[Si](C)(C)C)c2ccccc21

bond,length (Å)
C1=C2,1.332
C2-C3,1.494
C3-C4,1.545
C4-C5,1.540
C5-C6,1.540
C6-N7,1.450
N7-C8,1.456
C8-C9,1.542
C9-N10,1.458
N10-S11,1.728
S11-C12,1.827
N7-Si13,1.735
Si13-C14,1.870
Si13-C15,1.872
Si13-C16,1.863
C5-C17,1.508
C17:C18,1.389
C18:C19,1.394
C19:C20,1.393
C20:C21,1.394
C21:C22,1.387
C22-C3,1.514
C12-C8,1.539
C22:C17,1.396

angle,value (degrees)
C1-C2-C3,124.6
C2-C3-C4,113.5
C2-C3-C22,113.9
C4-C3-C22,101.8
C3-C4-C5,105.7
C4-C5-C6,109.8
C4-C5-C17,102.1
C6-C5-C17,110.9
C5-C6-N7,116.5
C6-N7-C8,119.9
C6-N7-Si13,122.5
C8-N7-Si13,116.9
N7-C8-C9,116.8
N7-C8-C12,116.1

C=C[C@@H]1C[C@@](CN)(O[C@@H]2CCCCC[C@@H]3CCSCC[C@H]32)CS1

bond,length (Å)
C1=C2,1.332
C2-C3,1.495
C3-C4,1.519
C4-C5,1.522
C5-C6,1.532
C6-N7,1.454
C5-O8,1.429
O8-C9,1.432
C9-C10,1.531
C10-C11,1.525
C11-C12,1.534
C12-C13,1.523
C13-C14,1.524
C14-C15,1.541
C15-C16,1.539
C16-C17,1.524
C17-S18,1.808
S18-C19,1.806
C19-C20,1.529
C20-C21,1.532
C5-C22,1.532
C22-S23,1.819
S23-C3,1.841
C21-C9,1.545
C21-C15,1.559

angle,value (degrees)
C1-C2-C3,125.5
C2-C3-C4,116.4
C2-C3-S23,110.1
C4-C3-S23,105.0
C3-C4-C5,107.1
C4-C5-C6,112.9
C4-C5-O8,104.3
C4-C5-C22,104.7
C6-C5-O8,110.4
C6-C5-C22,111.2
O8-C5-C22,113.1
C5-C6-N7,115.5
C5-O8-C9,118.1
O8-C9-C10,109.4

C=C[C@@H]1C[C@@](CN)(O[C@H]2CCCCC[C@H]3CCSCC[C@@H]32)CS1

bond,length (Å)
C1=C2,1.332
C2-C3,1.490
C3-C4,1.522
C4-C5,1.522
C5-C6,1.535
C6-N7,1.461
C5-O8,1.431
O8-C9,1.432
C9-C10,1.539
C10-C11,1.536
C11-C12,1.539
C12-C13,1.526
C13-C14,1.524
C14-C15,1.532
C15-C16,1.540
C16-C17,1.527
C17-S18,1.801
S18-C19,1.802
C19-C20,1.530
C20-C21,1.528
C5-C22,1.534
C22-S23,1.822
S23-C3,1.831
C21-C9,1.546
C21-C15,1.557

angle,value (degrees)
C1-C2-C3,123.8
C2-C3-C4,113.6
C2-C3-S23,110.0
C4-C3-S23,103.8
C3-C4-C5,107.7
C4-C5-C6,111.3
C4-C5-O8,104.2
C4-C5-C22,105.9
C6-C5-O8,110.9
C6-C5-C22,112.0
O8-C5-C22,112.2
C5-C6-N7,111.7
C5-O8-C9,118.8
O8-C9-C10,106.2